Reaction energies (computed, gas phase, 298.15 K, ±0.7 kcal/mol):

| reaction | type | heat of reaction (kcal/mol) | Gibbs energy of reaction (kcal/mol) | log10 K |
| --- | --- | --- | --- | --- |
| CC(=O)OC(CC=O)CCc1ccccc1 + hydrogen cyanide, C#N ⇌ CC(=O)OC(CCc1ccccc1)CC(O)C#N | addition of hydrogen cyanide to the carbonyl group | -12.9 | -2.3 | 1.7 |
| CC(=O)OC(CC=O)CCc1ccccc1 + water, O ⇌ CC(=O)OC(CCc1ccccc1)CC(O)O | hydration of the carbonyl group | -7.2 | 5.0 | -3.6 |
| CC(=O)OC(CC=O)CCc1ccccc1 + methanol, CO ⇌ COC(O)CC(CCc1ccccc1)OC(C)=O | addition of methanol to the carbonyl group | -11.1 | 1.6 | -1.2 |
| CC(=O)OC(CC=O)CCc1ccccc1 + methane, C ⇌ CC(=O)OCCCc1ccccc1 + propanal, CCC=O | exchange of groups with methane | 5.3 | 3.2 | -2.3 |
| CC(=O)OCC(CC=O)c1cccs1 + hydrogen cyanide, C#N ⇌ CC(=O)OCC(CC(O)C#N)c1cccs1 | addition of hydrogen cyanide to the carbonyl group | -13.2 | -2.5 | 1.8 |
| CC(=O)OCC(CC=O)c1cccs1 + methanol, CO ⇌ COC(O)CC(COC(C)=O)c1cccs1 | addition of methanol to the carbonyl group | -11.5 | 1.1 | -0.8 |
| CC(=O)OCC(CC=O)c1cccs1 + methane, C ⇌ formaldehyde, C=O + CCC(COC(C)=O)c1cccs1 | exchange of groups with methane | 10.8 | 9.0 | -6.6 |
| CC(=O)OCC(CC=O)c1cccs1 + nitric acid, O[N+](=O)[O-] ⇌ CC(=O)OCC(CC=O)c1ccc([N+](=O)[O-])s1 + water, O | nitration of the aromatic ring with nitric acid | -26.6 | -25.4 | 18.6 |
| CC(Br)CC=O + methane, C ⇌ ethane, CC + O=CCCBr | exchange of groups with methane | 5.5 | 4.3 | -3.1 |
| CC(Br)CC=O + ammonia, N ⇌ CC(N)CC=O + hydrogen bromide, Br | exchange of bromine for amino | 3.2 | 4.0 | -2.9 |
| CC(Br)CC=O + chlorine, ClCl ⇌ CC(Cl)(Br)CC=O + hydrogen chloride, Cl | chlorination of a saturated carbon | -26.2 | -25.5 | 18.7 |
| CC(Br)CC=O + hydrogen chloride, Cl ⇌ CC(Cl)CC=O + hydrogen bromide, Br | exchange of bromine for chlorine | 1.8 | 1.7 | -1.3 |
| CC(C)(C)C(CC=O)CC=O + hydroxylamine, NO ⇌ CC(C)(C)C(CC=O)CC=NO + water, O | oxime formation | -12.8 | -10.9 | 8.0 |
| CC(C)(C)C(CC=O)CC=O + hydrogen peroxide, OO ⇌ CC(C)(C)C(CC=O)CC(=O)O + water, O | oxidation of the C(=O)-H group with hydrogen peroxide | -88.9 | -87.3 | 64.0 |
| CC(C)(C)C(CC=O)CC=O + water, O ⇌ CC(C)(C)C(CC=O)CC(O)O | hydration of the carbonyl group | -8.6 | 4.0 | -2.9 |
| CC(C)(C)C(CC=O)CC=O + methane, C ⇌ formaldehyde, C=O + CCC(CC=O)C(C)(C)C | exchange of groups with methane | 11.8 | 10.6 | -7.8 |
| CC(C)(C)C(CC=O)CCCl + methane, C ⇌ ethane, CC + CC(C)C(CC=O)CCCl | exchange of groups with methane | 3.7 | 2.1 | -1.6 |
| CC(C)(C)C(CC=O)CCCl + water, O ⇌ CC(C)(C)C(CCCl)CC(O)O | hydration of the carbonyl group | -6.5 | 4.8 | -3.5 |
| CC(C)(C)C(CC=O)CCCl + methylamine, CN ⇌ CN=CCC(CCCl)C(C)(C)C + water, O | imine formation with methylamine | -4.3 | -2.6 | 1.9 |
| CC(C)(C)C(CC=O)CCCl + chlorine, ClCl ⇌ CC(C)(C)C(CCCl)C(Cl)C=O + hydrogen chloride, Cl | chlorination of a saturated carbon | -25.6 | -24.9 | 18.3 |
| CC(C)C(C)CC=O + chlorine, ClCl ⇌ CC(C)C(CCl)CC=O + hydrogen chloride, Cl | chlorination of a saturated carbon | -29.6 | -28.8 | 21.1 |
| CC(C)C(C)CC=O + methylamine, CN ⇌ CN=CCC(C)C(C)C + water, O | imine formation with methylamine | -4.3 | -3.2 | 2.4 |
| CC(C)C(C)CC=O + water, O ⇌ CC(C)C(C)CC(O)O | hydration of the carbonyl group | -6.5 | 5.1 | -3.8 |
| CC(C)C(C)CC=O + chlorine, ClCl ⇌ CC(C)C(C)C(Cl)C=O + hydrogen chloride, Cl | chlorination of a saturated carbon | -28.3 | -27.8 | 20.4 |